Calculated conformers (isolated molecules, atoms numbered as in the SMILES, hydrogens last, machine-learned potential, ±0.1 kcal/mol):

CC(=O)[C@@H]1CC[C@H]1O

conformer: shape | ΔE (kcal/mol)
1: C1-C2-C4-C5 -63°; C6-C7-O8-H18 -173° | 0.00
2: C1-C2-C4-C5 -177°; C6-C7-O8-H18 46° | 0.01
3: C1-C2-C4-C5 37°; C6-C7-O8-H18 56° | 2.14
4: C1-C2-C4-C5 -174°; C6-C7-O8-H18 -69° | 2.45

CC(=O)[C@@H]1CC[C@@H]1P(C)C

1: C1-C2-C4-C5 -175°; C6-C7-P8-C9 67° | 0.00
2: C1-C2-C4-C5 -171°; C6-C7-P8-C9 -35° | 0.45
3: C1-C2-C4-C5 17°; C6-C7-P8-C9 74° | 1.49
4: C1-C2-C4-C5 -165°; C6-C7-P8-C9 -57° | 2.23

CC(=O)[C@@H]1CC[C@H]1P(C)C

1: C1-C2-C4-C5 -73°; C6-C7-P8-C9 -77° | 0.00
2: C1-C2-C4-C5 -176°; C6-C7-P8-C9 179° | 0.34
3: C1-C2-C4-C5 -80°; C6-C7-P8-C9 62° | 0.57